**Geometry and vibrations of CP(C)[C@H]1CN[C@@](N)(Cl)C[C@H]1C(=O)CB(O)O, C9H19BClN2O3P, computed (isolated molecules, Å, at the energy minimum)**

36
CP(C)[C@H]1CN[C@@](N)(Cl)C[C@H]1C(=O)CB(O)O C9H19BClN2O3P
H -1.0865 4.3399 0.7744
H 4.0243 0.1620 0.3044
C 1.2080 1.4047 -0.4207
H 0.7371 1.2037 -1.3817
H 1.0846 2.9260 0.9606
C -0.3367 -0.1436 0.8249
C -2.5461 -1.1953 -0.0145
N -1.1775 3.5100 1.3454
C -1.0112 1.1001 1.4225
B -2.9637 -2.5834 -0.6622
H -0.3477 -0.9102 1.6097
H -4.1928 -4.0674 -0.5598
H -3.1808 -0.4321 -0.4797
H 3.6990 -0.8859 1.7020
H 2.2461 1.6729 -0.6110
O -0.6078 -1.0195 -1.3780
O -3.9933 -3.2598 -0.0808
Cl -1.8126 2.1823 -0.9460
H -0.5623 1.2939 2.3993
C 3.7255 -0.8417 0.6137
H 4.4807 -1.5476 0.2686
C 1.1226 0.1706 0.4746
H 1.5652 -1.1154 -2.4433
H 1.6004 0.4304 1.4281
O -2.3594 -3.0839 -1.7644
C 2.4676 -1.0221 -1.8465
C -1.1277 -0.7846 -0.3004
N 0.5631 2.5809 0.1634
H -1.6394 -2.4951 -2.0341
H -2.1343 3.4315 1.6595
C -0.7818 2.3701 0.6065
H 2.9217 -0.0462 -2.0198
H 3.1756 -1.7891 -2.1615
H -2.0798 0.9457 1.5713
H -2.7688 -1.1702 1.0513
P 2.0888 -1.3318 -0.0759

Harmonic vibrations (cm^-1): 26, 51, 66, 70, 80, 108, 133, 146, 172, 191, 204, 220, 229, 247, 257, 283, 294, 316, 345, 361, 374, 394, 417, 425, 437, 446, 484, 527, 545, 577, 608, 632, 690, 694, 718, 750, 763, 786, 810, 832, 839, 859, 865, 885, 894, 914, 934, 970, 981, 1009, 1036, 1046, 1083, 1094, 1117, 1127, 1139, 1155, 1209, 1235, 1254, 1258, 1279, 1295, 1314, 1329, 1345, 1364, 1381, 1386, 1392, 1410, 1441, 1461, 1468, 1469, 1473, 1480, 1485, 1489, 1500, 1656, 1735, 2989, 3005, 3019, 3028, 3036, 3044, 3070, 3101, 3105, 3107, 3112, 3122, 3123, 3161, 3520, 3522, 3614, 3689, 3851
Zero-point energy: 777 kJ/mol
Entropy at 298.15 K (vibrations below 60 cm^-1 counted as 60): 587.0 J/(mol K)
Rotational constants (GHz): 0.398, 0.330, 0.213